## Conformers, calculated (isolated molecules, atoms numbered as in the SMILES, hydrogens last, from a machine-learned potential, ±0.004 eV)

### COC(=O)C[C@@H](C#N)C1CC1

conformer: shape | ΔE (eV)
- 1: C1-O2-C3-O4 -1°; O2-C3-C5-C6 165°; C3-C5-C6-C7 169°; C5-C6-C9-C10 -79° | 0.000
- 2: C1-O2-C3-O4 -1°; O2-C3-C5-C6 143°; C3-C5-C6-C7 165°; C5-C6-C9-C10 157° | 0.014
- 3: C1-O2-C3-O4 0°; O2-C3-C5-C6 -157°; C3-C5-C6-C7 68°; C5-C6-C9-C10 154° | 0.031
- 4: C1-O2-C3-O4 -1°; O2-C3-C5-C6 -62°; C3-C5-C6-C7 178°; C5-C6-C9-C10 159° | 0.043
- 5: C1-O2-C3-O4 2°; O2-C3-C5-C6 38°; C3-C5-C6-C7 58°; C5-C6-C9-C10 155° | 0.069

### COC(=O)C[C@@H](C#N)CC#N

- 1: C1-O2-C3-O4 0°; O2-C3-C5-C6 176°; C3-C5-C6-C7 170°; C5-C6-C9-C10 -54° | 0.000
- 2: C1-O2-C3-O4 -1°; O2-C3-C5-C6 166°; C3-C5-C6-C7 -60°; C5-C6-C9-C10 57° | 0.020
- 3: C1-O2-C3-O4 1°; O2-C3-C5-C6 -159°; C3-C5-C6-C7 68°; C5-C6-C9-C10 61° | 0.033
- 4: C1-O2-C3-O4 0°; O2-C3-C5-C6 178°; C3-C5-C6-C7 168°; C5-C6-C9-C10 176° | 0.053

### CO[C@@H](C#N)CF

- 1: C1-O2-C3-C4 69°; O2-C3-C6-F7 71° | 0.000
- 2: C1-O2-C3-C4 62°; O2-C3-C6-F7 -67° | 0.045
- 3: C1-O2-C3-C4 -65°; O2-C3-C6-F7 57° | 0.068
- 4: C1-O2-C3-C4 149°; O2-C3-C6-F7 69° | 0.081
- 5: C1-O2-C3-C4 -56°; O2-C3-C6-F7 169° | 0.102

### CO[C@@H](C#N)Cc1ccc([N+](=O)[O-])cc1

- 1: C1-O2-C3-C4 68°; O2-C3-C6-C7 67°; C3-C6-C7-C8 97°; C9-C10-N11-O12 -179° | 0.000
- 2: C1-O2-C3-C4 63°; O2-C3-C6-C7 -62°; C3-C6-C7-C8 86°; C9-C10-N11-O12 -180° | 0.000
- 3: C1-O2-C3-C4 65°; O2-C3-C6-C7 175°; C3-C6-C7-C8 91°; C9-C10-N11-O12 1° | 0.001

### COC[C@@H](Br)C#N

- 1: C1-O2-C3-C4 174°; O2-C3-C4-Br5 174° | 0.000
- 2: C1-O2-C3-C4 -175°; O2-C3-C4-Br5 67° | 0.013
- 3: C1-O2-C3-C4 -77°; O2-C3-C4-Br5 180° | 0.040
- 4: C1-O2-C3-C4 -180°; O2-C3-C4-Br5 -64° | 0.048
- 5: C1-O2-C3-C4 68°; O2-C3-C4-Br5 57° | 0.049

### COC[C@@H](C#N)B(O)O

- 1: C1-O2-C3-C4 -180°; O2-C3-C4-C5 176°; C3-C4-B7-O8 -149°; C4-B7-O8-H16 -178°; C4-B7-O9-H17 -1°; hydrogen bond O9-H···O2 1.88 Å | 0.000
- 2: C1-O2-C3-C4 -178°; O2-C3-C4-C5 -69°; C3-C4-B7-O8 -121°; C4-B7-O8-H16 3°; C4-B7-O9-H17 -178° | 0.013
- 3: C1-O2-C3-C4 179°; O2-C3-C4-C5 174°; C3-C4-B7-O8 -141°; C4-B7-O8-H16 4°; C4-B7-O9-H17 -3°; hydrogen bond O9-H···O2 1.93 Å | 0.023